# Conformers (computed, gas phase, atoms numbered as in the SMILES, hydrogens last, machine-learned potential, ±0.4 kJ/mol)

## FC(F)(F)[C@@H]1CCC[C@H]1C1CC1

conformer: shape, energy above the lowest (kJ/mol)
1: F1-C2-C5-C6 -57°; C8-C9-C10-C11 -159°, 0.00
2: F1-C2-C5-C6 60°; C8-C9-C10-C11 -41°, 4.39
3: F1-C2-C5-C6 -177°; C8-C9-C10-C11 87°, 5.95
4: F1-C2-C5-C6 -62°; C8-C9-C10-C11 -89°, 6.14
5: F1-C2-C5-C6 -63°; C8-C9-C10-C11 26°, 9.46

## Nc1ccc([C@@H]2CC[C@@H]([C@@H]3CO3)C2=O)cc1

1: H17-N1-C2-C3 -157°; C4-C5-C6-C7 73°; C8-C9-C10-C11 144°, 0.00
2: H17-N1-C2-C3 155°; C4-C5-C6-C7 3°; C8-C9-C10-C11 142°, 0.23
3: H17-N1-C2-C3 156°; C4-C5-C6-C7 3°; C8-C9-C10-C11 21°, 4.22
4: H17-N1-C2-C3 -157°; C4-C5-C6-C7 -2°; C8-C9-C10-C11 32°, 5.24
5: H17-N1-C2-C3 -27°; C4-C5-C6-C7 -103°; C8-C9-C10-C11 -79°, 9.15

## Nc1ccc([C@@H]2CC[C@@H]([C@H]3CO3)C2=O)cc1

1: H17-N1-C2-C3 156°; C4-C5-C6-C7 0°; C8-C9-C10-C11 -28°, 0.00
2: H17-N1-C2-C3 156°; C4-C5-C6-C7 65°; C8-C9-C10-C11 -152°, 1.95
3: H17-N1-C2-C3 -27°; C4-C5-C6-C7 179°; C8-C9-C10-C11 -41°, 2.62
4: H17-N1-C2-C3 -28°; C4-C5-C6-C7 -2°; C8-C9-C10-C11 -153°, 2.77
5: H17-N1-C2-C3 -27°; C4-C5-C6-C7 -178°; C8-C9-C10-C11 -152°, 6.15

## Nc1ccc([C@@H]2CC[C@H]([C@H]3CO3)C2=O)cc1

1: H17-N1-C2-C3 -27°; C4-C5-C6-C7 -121°; C8-C9-C10-C11 -147°, 0.00
2: H17-N1-C2-C3 -27°; C4-C5-C6-C7 60°; C8-C9-C10-C11 -146°, 0.51
3: H17-N1-C2-C3 157°; C4-C5-C6-C7 170°; C8-C9-C10-C11 -40°, 6.23
4: H17-N1-C2-C3 28°; C4-C5-C6-C7 70°; C8-C9-C10-C11 -20°, 6.91
5: H17-N1-C2-C3 -27°; C4-C5-C6-C7 -2°; C8-C9-C10-C11 -18°, 8.92

## C=CCOC(=O)c1cccc(Br)c1

1: C1-C2-C3-O4 117°; C2-C3-O4-C5 80°; C3-O4-C5-O6 -1°; O4-C5-C7-C8 -178°, 0.00
2: C1-C2-C3-O4 123°; C2-C3-O4-C5 177°; C3-O4-C5-O6 0°; O4-C5-C7-C8 180°, 0.37
3: C1-C2-C3-O4 0°; C2-C3-O4-C5 -180°; C3-O4-C5-O6 0°; O4-C5-C7-C8 180°, 0.81
4: C1-C2-C3-O4 -123°; C2-C3-O4-C5 -177°; C3-O4-C5-O6 0°; O4-C5-C7-C8 1°, 0.87
5: C1-C2-C3-O4 1°; C2-C3-O4-C5 180°; C3-O4-C5-O6 0°; O4-C5-C7-C8 0°, 1.49

## COCC1=C[C@@H]1C(C)(C)C

1: C1-O2-C3-C4 72°; O2-C3-C4-C5 5°; C5-C6-C7-C8 -30°, 0.00
2: C1-O2-C3-C4 -72°; O2-C3-C4-C5 -2°; C5-C6-C7-C8 -151°, 0.77
3: C1-O2-C3-C4 65°; O2-C3-C4-C5 -149°; C5-C6-C7-C8 88°, 0.84
4: C1-O2-C3-C4 71°; O2-C3-C4-C5 173°; C5-C6-C7-C8 -32°, 1.70
5: C1-O2-C3-C4 -180°; O2-C3-C4-C5 1°; C5-C6-C7-C8 -29°, 1.73